Geometry and vibrations, calculated (gas phase, Å, at the energy minimum)

NCCNC(=O)COC(F)(F)F, C5H9F3N2O2

Frequencies (harmonic, cm-1): 12, 31, 54, 68, 108, 132, 164, 218, 250, 286, 311, 377, 438, 479, 515, 567, 622, 628, 645, 680, 713, 819, 891, 905, 930, 1007, 1020, 1035, 1099, 1110, 1157, 1200, 1203, 1256, 1267, 1282, 1306, 1323, 1335, 1395, 1412, 1432, 1498, 1512, 1516, 1576, 1663, 1748, 3013, 3023, 3084, 3091, 3124, 3145, 3510, 3599, 3617
Zero-point energy: 100.6 kcal/mol
Entropy at 298.15 K (vibrations below 60 cm^-1 counted as 60): 472.7 J/(mol K)
Rotational constants (GHz): 1.400, 0.456, 0.372

21
C5H9F3N2O2
N 1.750 -0.572 2.149
C 0.782 -1.657 1.988
C 0.556 -1.913 0.511
N 0.128 -0.692 -0.133
C -0.793 -0.683 -1.109
O -1.349 -1.670 -1.561
C -1.171 0.674 -1.668
O -0.343 1.697 -1.097
C -0.763 2.951 -1.306
F 0.124 3.778 -0.785
F -0.898 3.235 -2.604
F -1.949 3.192 -0.736
H 1.768 -0.244 3.104
H 2.684 -0.897 1.933
H 1.081 -2.594 2.469
H -0.157 -1.337 2.440
H 1.478 -2.279 0.052
H -0.213 -2.666 0.352
H 0.545 0.170 0.177
H -1.042 0.650 -2.747
H -2.217 0.857 -1.430

NCCNC(=O)COO, C4H10N2O3

Frequencies (harmonic, cm-1): 73, 99, 148, 195, 198, 250, 295, 337, 356, 368, 477, 511, 605, 671, 778, 808, 847, 881, 897, 915, 990, 998, 1035, 1057, 1090, 1142, 1219, 1254, 1302, 1316, 1340, 1372, 1400, 1425, 1471, 1483, 1514, 1521, 1564, 1658, 1759, 3025, 3057, 3065, 3114, 3130, 3148, 3401, 3490, 3574, 3612
Zero-point energy: 100.4 kcal/mol
Entropy at 298.15 K (vibrations below 60 cm^-1 counted as 60): 396.5 J/(mol K)
Rotational constants (GHz): 2.031, 1.455, 1.026

19
C4H10N2O3
N 1.111 1.568 -0.146
C 1.559 0.330 -0.803
C 0.418 -0.310 -1.584
N -0.744 -0.533 -0.745
C -0.636 -1.378 0.320
O 0.196 -2.265 0.384
C -1.575 -1.051 1.468
O -1.053 0.048 2.206
O -1.301 1.254 1.438
H 1.836 1.905 0.474
H 0.970 2.297 -0.835
H 2.405 0.489 -1.477
H 1.875 -0.363 -0.026
H 0.752 -1.262 -1.991
H 0.112 0.326 -2.415
H -1.332 0.266 -0.578
H -1.572 -1.882 2.168
H -2.590 -0.827 1.138
H -0.429 1.388 1.003

NCCNC(=O)C[N+](=O)[O-], C4H9N3O3

Frequencies (harmonic, cm-1): 25, 44, 56, 90, 124, 182, 249, 286, 312, 388, 454, 516, 546, 597, 699, 705, 794, 815, 882, 927, 956, 1005, 1006, 1016, 1108, 1150, 1204, 1214, 1266, 1304, 1328, 1335, 1396, 1411, 1430, 1462, 1511, 1514, 1567, 1613, 1664, 1752, 3014, 3030, 3091, 3112, 3130, 3206, 3514, 3574, 3603
Zero-point energy: 96.0 kcal/mol
Entropy at 298.15 K (vibrations below 60 cm^-1 counted as 60): 433.0 J/(mol K)
Rotational constants (GHz): 1.944, 0.826, 0.626

19
C4H9N3O3
N 0.871 -0.039 2.393
C 0.674 -1.329 1.736
C 0.965 -1.180 0.255
N 0.140 -0.128 -0.300
C -0.517 -0.275 -1.460
O -0.480 -1.263 -2.171
C -1.414 0.884 -1.899
N -0.928 2.220 -1.457
O -0.431 2.948 -2.297
O -1.047 2.491 -0.267
H 0.479 -0.040 3.324
H 1.857 0.166 2.489
H -0.369 -1.616 1.865
H 1.294 -2.135 2.140
H 2.021 -0.939 0.108
H 0.753 -2.098 -0.289
H -0.018 0.684 0.280
H -1.450 0.893 -2.981
H -2.402 0.756 -1.467

NCCNC(=O)Cc1ccc(F)cc1, C10H13FN2O

Frequencies (harmonic, cm-1): 8, 27, 47, 72, 105, 131, 171, 232, 272, 282, 302, 350, 411, 423, 424, 457, 510, 523, 566, 638, 652, 710, 736, 811, 822, 832, 849, 875, 904, 916, 953, 963, 984, 997, 1026, 1036, 1105, 1110, 1132, 1178, 1184, 1199, 1224, 1264, 1268, 1301, 1311, 1323, 1332, 1349, 1398, 1433, 1450, 1486, 1514, 1518, 1545, 1555, 1644, 1659, 1661, 1738, 3009, 3016, 3061, 3090, 3118, 3119, 3178, 3196, 3215, 3216, 3507, 3596, 3621
Zero-point energy: 139.9 kcal/mol
Entropy at 298.15 K (vibrations below 60 cm^-1 counted as 60): 488.7 J/(mol K)
Rotational constants (GHz): 1.267, 0.301, 0.273

27
C10H13FN2O
N 0.389 0.929 3.591
C -0.757 1.777 3.257
C -1.380 1.293 1.963
N -0.373 1.265 0.928
C -0.693 1.287 -0.385
O -1.836 1.437 -0.789
C 0.471 1.084 -1.338
C 0.551 -0.360 -1.770
C 1.676 -1.129 -1.488
C 1.749 -2.465 -1.873
C 0.674 -3.014 -2.541
F 0.732 -4.304 -2.919
C -0.463 -2.282 -2.839
C -0.517 -0.951 -2.449
H 0.914 1.322 4.359
H 0.073 0.015 3.889
H -0.389 2.793 3.116
H -1.527 1.804 4.033
H -2.185 1.952 1.644
H -1.813 0.297 2.106
H 0.556 1.013 1.221
H 1.410 1.384 -0.875
H 0.290 1.727 -2.198
H 2.512 -0.684 -0.964
H 2.618 -3.071 -1.661
H -1.280 -2.753 -3.364
H -1.401 -0.363 -2.655

NCCNC(=O)Cc1ccccc1, C10H14N2O

Frequencies (harmonic, cm-1): 11, 31, 36, 51, 115, 118, 218, 250, 282, 301, 324, 370, 410, 479, 504, 543, 615, 629, 642, 657, 712, 772, 815, 849, 861, 892, 924, 935, 939, 989, 995, 1006, 1019, 1021, 1051, 1100, 1108, 1157, 1172, 1199, 1200, 1205, 1232, 1253, 1303, 1326, 1332, 1333, 1363, 1395, 1431, 1468, 1488, 1512, 1517, 1534, 1554, 1632, 1655, 1661, 1731, 3006, 3013, 3064, 3087, 3112, 3118, 3172, 3173, 3187, 3196, 3208, 3508, 3598, 3609
Zero-point energy: 144.8 kcal/mol
Entropy at 298.15 K (vibrations below 60 cm^-1 counted as 60): 474.3 J/(mol K)
Rotational constants (GHz): 1.052, 0.548, 0.418

27
C10H14N2O
N -1.676 -1.398 -1.850
C -0.488 -2.194 -2.159
C 0.719 -1.281 -2.245
N 0.850 -0.535 -1.016
C 2.050 -0.143 -0.539
O 3.107 -0.398 -1.094
C 2.038 0.639 0.772
C 0.689 0.994 1.328
C 0.046 0.155 2.239
C -1.221 0.465 2.720
C -1.864 1.622 2.295
C -1.233 2.467 1.389
C 0.034 2.153 0.910
H -1.954 -0.852 -2.656
H -2.458 -1.994 -1.617
H -0.340 -2.902 -1.344
H -0.567 -2.766 -3.089
H 0.610 -0.602 -3.096
H 1.635 -1.848 -2.399
H -0.001 -0.260 -0.554
H 2.602 0.034 1.483
H 2.629 1.535 0.588
H 0.544 -0.746 2.573
H -1.703 -0.194 3.429
H -2.848 1.866 2.670
H -1.724 3.371 1.057
H 0.523 2.813 0.205

NCNC(=O)CO, C3H8N2O2

Frequencies (harmonic, cm-1): 57, 82, 103, 203, 320, 365, 394, 400, 453, 533, 621, 704, 852, 862, 984, 1025, 1044, 1139, 1144, 1236, 1266, 1284, 1326, 1405, 1417, 1464, 1492, 1511, 1565, 1671, 1739, 3016, 3049, 3087, 3142, 3518, 3607, 3647, 3696
Zero-point energy: 79.2 kcal/mol
Entropy at 298.15 K (vibrations below 60 cm^-1 counted as 60): 370.9 J/(mol K)
Rotational constants (GHz): 7.018, 1.404, 1.270

15
C3H8N2O2
N 1.185 2.076 0.664
C 0.629 0.973 1.401
N 0.414 -0.261 0.646
C -0.538 -0.332 -0.304
O -1.275 0.607 -0.575
C -0.673 -1.648 -1.050
O -1.693 -1.558 -2.000
H 0.555 2.337 -0.082
H 2.075 1.833 0.254
H -0.333 1.286 1.798
H 1.284 0.723 2.232
H 1.017 -1.051 0.790
H -0.887 -2.444 -0.331
H 0.281 -1.880 -1.533
H -2.041 -0.659 -1.910